**Reaction enthalpies from bond strengths, computed (isolated molecules, 298.15 K, bond dissociation enthalpies in kJ/mol, machine-learned potential, ±1.8 kJ/mol)**

CBC1CCC1 + N → NCBC1CCC1 + [H][H]: ΔH 92.5 kJ/mol
  broken: C-H in CBC1CCC1 399.4, N-H in N 448.6
  formed: C-N in NCBC1CCC1 320.1, H-H in [H][H] 435.4

CBCC(C)=O + N → CC(=O)CBCN + [H][H]: ΔH 92.2 kJ/mol
  broken: C-H in CBCC(C)=O 398.0, N-H in N 448.6
  formed: C-N in CC(=O)CBCN 319.0, H-H in [H][H] 435.4